## Reaction energies (computed, gas phase, 298.15 K, ±0.03 eV)

{"reaction": "C#COC(=O)CC(=O)O + chlorine (ClCl) → C#COC(=O)C(Cl)C(=O)O + hydrogen chloride (Cl)", "heat_of_reaction_ev": -0.876, "delta_g_ev": -0.847}
{"reaction": "C=C(C)OC(=O)CC(=O)O + bromine (BrBr) → CC(Br)(CBr)OC(=O)CC(=O)O", "heat_of_reaction_ev": -1.134, "delta_g_ev": -0.598}
{"reaction": "C=COC(=O)CC(=O)O + chlorine (ClCl) → C=COC(=O)C(Cl)C(=O)O + hydrogen chloride (Cl)", "heat_of_reaction_ev": -0.911, "delta_g_ev": -0.900}
{"reaction": "CC(=O)COC(=O)CC(=O)O + hydroxylamine (NO) → CC(COC(=O)CC(=O)O)=NO + water (O)", "heat_of_reaction_ev": -0.425, "delta_g_ev": -0.392}
{"reaction": "CC(C)OC(=O)CC(=O)O + methylamine (CN) → CNC(=O)CC(=O)OC(C)C + water (O)", "heat_of_reaction_ev": -0.397, "delta_g_ev": -0.368}
{"reaction": "COC(=O)OC(=O)CC(=O)O → COC(=O)OC(C)=O + carbon dioxide (O=C=O)", "heat_of_reaction_ev": -0.504, "delta_g_ev": -0.985}
{"reaction": "CP(C)OC(=O)CC(=O)O + chlorine (ClCl) → CP(C)OC(=O)C(Cl)C(=O)O + hydrogen chloride (Cl)", "heat_of_reaction_ev": -0.912, "delta_g_ev": -0.896}
{"reaction": "CS(=O)OC(=O)CC(=O)O → CC(=O)OS(C)=O + carbon dioxide (O=C=O)", "heat_of_reaction_ev": -0.446, "delta_g_ev": -0.923}